Reaction enthalpies from bond strengths, computed (gas phase, 298.15 K, bond dissociation enthalpies in kcal/mol, ±0.5 kcal/mol)

CCc1nc([N+](=O)[O-])co1 + OO (hydrogen peroxide) -> CC(O)c1nc([N+](=O)[O-])co1 + O (water): ΔH -62.2 kcal/mol
  broken: C-H in CCc1nc([N+](=O)[O-])co1 87.6, O-O in OO (hydrogen peroxide) 50.1
  formed: C-O in CC(O)c1nc([N+](=O)[O-])co1 81.3, H-O in O (water) 118.6